# Tautomers, computed (gas phase, 298.15 K, from a machine-learned potential, ±0.5 kcal/mol)

| tautomer A | tautomer B | ΔH (A to B) (kcal/mol) | ΔG (A to B) (kcal/mol) | B at equilibrium (%) |
| --- | --- | --- | --- | --- |
| NC(=O)c1ccnc(F)c1 | N=C(O)c1ccnc(F)c1 | 11.3 | 11.6 | <1 |
| O=C(O)CC=CC(=O)CS | O=C(C=CC=C(O)O)CS | 17.6 | 17.6 | <1 |
| O=C(O)CC=CC(=O)CS | O=C(O)CC=CC(O)C=S | 14.9 | 15.4 | <1 |
| O=C(O)CC=CC(=O)CS | O=C(O)C=CCC(O)=CS | 5.5 | 6.1 | <1 |
| O=C(O)CC=CC(=O)CS | O=C(O)CC=CC(O)=CS | 4.0 | 4.5 | <1 |
| C#CC1CC(=O)N(S)C1 | C#CC1C=C(O)N(S)C1 | 22.6 | 23.1 | <1 |
| O=C(C=CCCl)CCl | OC(C=CCCl)=CCl | 4.1 | 4.6 | <1 |